## Bonds broken and formed (computed, gas phase, 298.15 K, bond dissociation enthalpies in kJ/mol, from a machine-learned potential, ±2 kJ/mol)

CC(=O)Oc1csc(OC(C)=O)n1 + water, O → CC(=O)Oc1csc(O)n1 + acetic acid, CC(=O)O; broken C-O in CC(=O)Oc1csc(OC(C)=O)n1 409.8, O-H in water, O 496.4; formed C-O in CC(=O)Oc1csc(O)n1 476.0, O-H in acetic acid, CC(=O)O 457.3; ΔH 906.2 - 933.3 = -27.1 kJ/mol